Conformers of N/C(Cc1ccncc1)=N/O (computed, isolated molecules, atoms numbered as in the SMILES, hydrogens last, ±0.1 kcal/mol)

conformer: shape | energy above the lowest (kcal/mol)
- 1: H12-N1-C2-C3 168°; N1-C2-C3-C4 -76°; C2-C3-C4-C5 -60°; C2-N10-O11-H20 176° | 0.00
- 2: H12-N1-C2-C3 43°; N1-C2-C3-C4 -57°; C2-C3-C4-C5 -66°; C2-N10-O11-H20 179° | 0.10
- 3: H12-N1-C2-C3 173°; N1-C2-C3-C4 -38°; C2-C3-C4-C5 -75°; C2-N10-O11-H20 -179° | 0.20